# Calculated acidities (gas phase, 298.15 K, ±1.9 kJ/mol)

## CC#CC1CCN1

{"ion_formed": "CC#CC1CC[N-]1", "atom": "N", "deprotonation_enthalpy_kj_per_mol": 1631.7}

## CP(C)C1CNC1=O

{"ion_formed": "CP(C)C1C[N-]C1=O", "atom": "N", "deprotonation_enthalpy_kj_per_mol": 1478.6}
{"ion_formed": "CP(C)[C-]1CNC1=O", "atom": "C", "deprotonation_enthalpy_kj_per_mol": 1521.8}

## NC(=O)CC(F)(F)F

{"ion_formed": "[NH-]C(=O)CC(F)(F)F", "atom": "N", "deprotonation_enthalpy_kj_per_mol": 1473.0}
{"ion_formed": "NC(=O)[CH-]C(F)(F)F", "atom": "C", "deprotonation_enthalpy_kj_per_mol": 1484.2}